# Heats of reaction, computed (gas phase, 298.15 K, machine-learned potential, ±0.02 eV)

{"reaction": "CSC(F)Cl + hydrogen peroxide (OO) ⇌ CS(=O)C(F)Cl + water (O)", "heat_of_reaction_ev": -2.076}
{"reaction": "CSC(F)Cl + chlorine (ClCl) ⇌ CSC(F)(Cl)Cl + hydrogen chloride (Cl)", "heat_of_reaction_ev": -1.091}
{"reaction": "CSC(F)Cl + chlorine (ClCl) ⇌ FC(Cl)SCCl + hydrogen chloride (Cl)", "heat_of_reaction_ev": -1.058}
{"reaction": "CSC(F)Cl + water (O) ⇌ CSC(O)F + hydrogen chloride (Cl)", "heat_of_reaction_ev": -0.162}
{"reaction": "FC(Cl)C1CCC1 + hydrogen ([H][H]) ⇌ CCCCC(F)Cl", "heat_of_reaction_ev": -1.467}
{"reaction": "FC(Cl)C1CCC1 ⇌ FC=C1CCC1 + hydrogen chloride (Cl)", "heat_of_reaction_ev": 0.810}
{"reaction": "FC(Cl)C1CCC1 + methane (C) ⇌ methylcyclobutane (CC1CCC1) + FCCl", "heat_of_reaction_ev": 0.393}
{"reaction": "FC(Cl)C1CCC1 + hydrogen ([H][H]) ⇌ CCC(C)C(F)Cl", "heat_of_reaction_ev": -1.514}
{"reaction": "FC(Cl)C1CCC1 + chlorine (ClCl) ⇌ FC(Cl)C1CCC1Cl + hydrogen chloride (Cl)", "heat_of_reaction_ev": -1.377}
{"reaction": "FC(Cl)C1CCC1 + chlorine (ClCl) ⇌ FC(Cl)C1CC(Cl)C1 + hydrogen chloride (Cl)", "heat_of_reaction_ev": -1.360}
{"reaction": "FC(Cl)C1CCC1 + water (O) ⇌ OC(F)C1CCC1 + hydrogen chloride (Cl)", "heat_of_reaction_ev": -0.092}
{"reaction": "FC(Cl)Cl + water (O) ⇌ OC(F)Cl + hydrogen chloride (Cl)", "heat_of_reaction_ev": -0.351}
{"reaction": "FC(Cl)Cl + chlorine (ClCl) ⇌ FC(Cl)(Cl)Cl + hydrogen chloride (Cl)", "heat_of_reaction_ev": -0.990}
{"reaction": "FC(Cl)c1cccs1 + chlorine (ClCl) ⇌ FC(Cl)c1cc(Cl)cs1 + hydrogen chloride (Cl)", "heat_of_reaction_ev": -1.167}
{"reaction": "FC(Cl)c1cccs1 + nitric acid (O[N+](=O)[O-]) ⇌ O=[N+]([O-])c1ccc(C(F)Cl)s1 + water (O)", "heat_of_reaction_ev": -1.079}
{"reaction": "FC(Cl)c1cccs1 + nitric acid (O[N+](=O)[O-]) ⇌ O=[N+]([O-])c1ccsc1C(F)Cl + water (O)", "heat_of_reaction_ev": -1.169}
{"reaction": "FC(Cl)c1cccs1 + methane (C) ⇌ 2-methylthiophene (Cc1cccs1) + FCCl", "heat_of_reaction_ev": 0.174}
{"reaction": "FC(Cl)c1cccs1 + chlorine (ClCl) ⇌ FC(Cl)(Cl)c1cccs1 + hydrogen chloride (Cl)", "heat_of_reaction_ev": -1.110}
{"reaction": "FC(Cl)c1cccs1 + chlorine (ClCl) ⇌ FC(Cl)c1sccc1Cl + hydrogen chloride (Cl)", "heat_of_reaction_ev": -1.188}
{"reaction": "FC(Cl)c1cccs1 + water (O) ⇌ OC(F)c1cccs1 + hydrogen chloride (Cl)", "heat_of_reaction_ev": -0.169}